Reaction enthalpies from bond strengths, computed (isolated molecules, 298.15 K, bond dissociation enthalpies in kJ/mol, ±2 kJ/mol)

O=C(OCCl)c1cccc(Br)c1 + hydrogen, [H][H] -> bromobenzene, Brc1ccccc1 + O=COCCl; broken C-C in O=C(OCCl)c1cccc(Br)c1 451.3, H-H in hydrogen, [H][H] 435.4; formed C-H in bromobenzene, Brc1ccccc1 471.9, C-H in O=COCCl 410.2; ΔH 886.7 - 882.1 = 4.6 kJ/mol

CC(C)c1ccncc1C1CC1 + methane, C -> isobutane, CC(C)C + 3-cyclopropylpyridine, c1cncc(C2CC2)c1; broken C-C in CC(C)c1ccncc1C1CC1 413.4, C-H in methane, C 438.0; formed C-C in isobutane, CC(C)C 369.2, C-H in 3-cyclopropylpyridine, c1cncc(C2CC2)c1 466.1; ΔH 851.4 - 835.3 = 16.1 kJ/mol